Conformers, computed (isolated molecules, atoms numbered as in the SMILES, hydrogens last, ±0.4 kJ/mol):

**C(=C/[C@]12CCNC[C@@H]1OC2)/[C@@H]1CCc2ccccc2C1**

conformer: shape | energy above the lowest (kJ/mol)
- 1: C1-C2-C3-C4 -76°; C2-C1-C11-C12 -120°; C2 on C3 axial; C10 on C3 equatorial; O9 on C8 equatorial | 0.00
- 2: C1-C2-C3-C4 -31°; C2-C1-C11-C12 -73°; C2 on C3 axial; C10 on C3 equatorial; O9 on C8 equatorial | 0.46
- 3: C1-C2-C3-C4 -77°; C2-C1-C11-C12 -119°; C2 on C3 axial; C10 on C3 equatorial; O9 on C8 equatorial | 4.49
- 4: C1-C2-C3-C4 -71°; C2-C1-C11-C12 -119° | 5.43

**C(=C/[C@]12CCOCCC[C@H]1N2)/[C@@H]1CC[C@@H]2CCCCO[C@H]21**

- 1: C1-C2-C3-C4 99°; C2-C1-C12-C13 -123° | 0.00
- 2: C1-C2-C3-C4 -80°; C2-C1-C12-C13 -123° | 8.90
- 3: C1-C2-C3-C4 -80°; C2-C1-C12-C13 -124° | 11.44
- 4: C1-C2-C3-C4 99°; C2-C1-C12-C13 -124° | 19.33

**C(=C/[C@]12CCOCCC[C@@H]1N2)/[C@H]1CC[C@@H]2CCCCO[C@H]21**

- 1: C1-C2-C3-C4 -163°; C2-C1-C12-C13 110° | 0.00
- 2: C1-C2-C3-C4 -20°; C2-C1-C12-C13 164° | 11.75
- 3: C1-C2-C3-C4 -112°; C2-C1-C12-C13 142°; hydrogen bond N11-H···O20 2.06 Å | 14.44

**C(=C/[C@]12CSCS[C@H]1S[C@H]1NCCC[C@@H]12)/c1ccccc1**

- 1: C1-C2-C3-C4 -21°; C2-C1-C16-C17 -84° | 0.00
- 2: C1-C2-C3-C4 -17°; C2-C1-C16-C17 -88° | 4.12

**C(=C/[C@]12CSCS[C@@H]1S[C@H]1NCCC[C@H]12)/c1ccccc1**

- 1: C1-C2-C3-C4 -40°; C2-C1-C16-C17 -79° | 0.00
- 2: C1-C2-C3-C4 -45°; C2-C1-C16-C17 -82° | 2.56
- 3: C1-C2-C3-C4 -48°; C2-C1-C16-C17 -84° | 2.69
- 4: C1-C2-C3-C4 -83°; C2-C1-C16-C17 70° | 3.69
- 5: C1-C2-C3-C4 -41°; C2-C1-C16-C17 -78° | 9.36

**C(=C/[C@]12CSCS[C@@H]1S[C@H]1NCCC[C@@H]12)/c1ccccc1**

- 1: C1-C2-C3-C4 -44°; C2-C1-C16-C17 -107°; C2 on C3 axial; C15 on C3 equatorial; S9 on C8 equatorial; S9 on C10 equatorial; C3 on C15 equatorial | 0.00
- 2: C1-C2-C3-C4 -24°; C2-C1-C16-C17 96° | 16.76
- 3: C1-C2-C3-C4 158°; C2-C1-C16-C17 -84°; C2 on C3 axial; C15 on C3 equatorial; S9 on C8 equatorial; S9 on C10 equatorial; C3 on C15 equatorial | 21.56
- 4: C1-C2-C3-C4 -25°; C2-C1-C16-C17 -75° | 24.47